A distorted molecule, calculated positions (Å) and forces (kcal/mol/Å, ±0.2). Atoms in the order of the SMILES, hydrogens last

O=C1NC(=O)[C@@H](CCO)[C@H]1[C@H]1CO1:

Energy above the relaxed shape: 209.3 kcal/mol

24
positions, forces
O 2.846 0.625 -1.042 224.5 196.5 -62.0
C 2.029 -0.095 -0.912 -203.9 -48.1 106.7
N 2.140 -1.390 -0.806 -226.7 48.7 42.0
C 0.862 -1.897 -0.532 67.3 -185.4 -49.0
O 0.755 -3.166 -0.548 -17.5 90.5 21.1
C -0.122 -0.866 -0.663 -129.4 -7.2 83.3
C -1.416 -1.217 0.304 24.1 290.3 -31.8
C -2.676 -0.411 0.026 260.1 -107.2 -313.2
O -2.356 0.777 -0.317 50.8 216.5 4.6
C 0.549 0.358 -0.324 62.1 128.5 -129.7
C 0.636 1.056 0.995 -5.8 22.1 -15.3
C 0.715 2.639 1.158 6.8 -158.0 129.4
O -0.507 1.796 1.399 21.6 26.6 -6.9
H 2.936 -1.720 -0.957 185.3 -109.6 -33.3
H -0.527 -0.879 -1.644 -2.7 0.8 -25.6
H -1.345 -2.084 0.440 -8.7 -302.5 32.3
H -1.264 -0.807 1.265 35.2 12.0 35.8
H -2.825 -0.835 -1.196 -25.7 6.5 72.1
H -3.363 -0.521 0.542 -265.6 -51.8 203.5
H -1.913 1.512 0.323 -32.1 -74.9 -30.1
H 0.372 1.387 -1.189 -2.1 -73.6 53.9
H 1.062 0.343 1.677 3.0 10.6 29.6
H 1.224 2.787 2.180 -20.5 16.1 -47.8
H 0.839 3.155 0.317 0.0 52.9 -69.8